Calculated positions (Å) and forces (meV/Å, ±9), a distorted molecule. Atoms in the order of the SMILES, hydrogens last

## COC(=O)COS(=O)(=O)O

Energy above the relaxed shape: 3092 meV

atom x y z Fx Fy Fz
C1 -0.858 0.216 -2.805 5241 -507 -529
O2 -0.729 -0.651 -1.712 125 -1416 3446
C3 -0.108 -0.221 -0.574 3638 10552 -9608
O4 0.590 0.929 -0.644 -3586 -4751 972
C5 0.047 -1.111 0.363 -407 -9719 8696
O6 0.959 -0.924 1.537 -1914 2171 -1198
S7 0.481 0.343 2.492 -2335 2049 -4708
O8 -0.961 0.571 2.317 3079 -525 -86
O9 1.048 0.087 3.684 1780 -1429 5442
O10 1.383 1.578 1.919 -1824 -2065 821
H11 -1.381 -0.363 -3.524 -594 143 -677
H12 -1.233 1.075 -2.400 -1479 2452 30
H13 0.294 0.461 -3.139 -2966 -458 321
H14 0.461 -2.167 0.040 -1056 2217 -57
H15 -1.019 -1.361 0.845 2050 441 -1080
H16 1.161 1.442 0.996 249 845 -1785